Electron affinities of radicals (computed, gas phase, 298.15 K, from a machine-learned potential, ±0.03 eV)

radical	anion	electron affinity (eV)
Fc1cccc([N]CCc2ccccc2)c1	Fc1cccc([N-]CCc2ccccc2)c1	1.969